**Electron affinities of radicals, calculated (isolated molecules, 298.15 K, ±2 kJ/mol)**

radical: anion; electron affinity (kJ/mol)
[O]C(=O)CC=NC(=O)CCl: O=C([O-])CC=NC(=O)CCl; 402.7
O=C(O)[CH]C=NC(=O)CCl: O=C(O)[CH-]C=NC(=O)CCl; 340.4
O=C(O)CC=NC(=O)[CH]Cl: O=C(O)CC=NC(=O)[CH-]Cl; 295.5